A distorted molecule, computed forces (eV/Å, ±0.009) and positions (Å). Atoms in the order of the SMILES, hydrogens last

# CC[C@@H]1O[C@H]1OC(C)=O

Energy above the relaxed shape: 4.644 eV

C1: force (-1.636, -1.968, 2.434); at (-1.233, -0.543, 3.164)
C2: force (-1.567, -4.638, -4.600); at (-1.039, -1.017, 1.833)
C3: force (-6.477, 1.149, -2.804); at (-0.019, -0.302, 0.979)
O4: force (0.355, -1.236, -1.597); at (-0.497, 1.043, 0.653)
C5: force (2.263, 1.653, 6.329); at (-0.293, 0.043, -0.487)
O6: force (6.227, -0.694, 0.220); at (0.714, 0.303, -1.259)
C7: force (19.772, -4.505, 8.190); at (0.621, 0.787, -2.581)
C8: force (-1.685, -4.883, 5.127); at (2.032, 0.984, -3.193)
O9: force (-21.686, 6.328, -9.068); at (-0.350, 1.040, -2.831)
H10: force (1.097, 0.652, 1.022); at (-0.335, -0.754, 3.677)
H11: force (1.280, 1.819, -1.509); at (-2.032, -1.186, 3.770)
H12: force (-0.592, 2.000, 1.297); at (-1.449, 0.454, 2.948)
H13: force (1.392, 0.829, 0.565); at (-2.047, -1.108, 1.272)
H14: force (0.387, 0.839, 0.128); at (-0.812, -2.124, 1.820)
H15: force (5.202, -0.076, 1.434); at (0.898, -0.373, 1.295)
H16: force (-4.877, -1.497, -1.822); at (-1.042, -0.291, -1.013)
H17: force (1.336, 1.618, 2.117); at (2.539, 1.729, -2.716)
H18: force (-0.811, 1.567, -6.588); at (1.832, 1.383, -4.037)
H19: force (0.020, 1.046, -0.875); at (2.514, -0.011, -3.053)